## Geometry (computed, gas phase, Å, at the energy minimum)

### CCC/N=C/CC(=O)O, C6H11NO2

Rotational constants (GHz): 3.448, 0.743, 0.719

20
CCC/N=C/CC(=O)O
H -1.486 -1.452 1.962
H 0.956 -2.344 0.336
C -0.616 0.989 -0.592
H -0.416 2.922 -1.434
C 0.007 2.350 -0.605
H 0.075 -0.631 1.936
C -0.642 -1.355 -0.687
H -0.578 -3.194 0.386
H -1.724 -1.205 -0.584
C -0.119 -2.207 0.462
H 1.626 0.609 -0.871
C 1.525 2.491 -0.709
O 2.240 1.383 -0.873
O 2.029 3.579 -0.649
H -1.703 0.959 -0.458
H -0.298 2.889 0.293
H -0.456 -1.862 -1.634
H -0.059 -2.243 2.626
C -0.413 -1.598 1.825
N 0.051 -0.080 -0.731

### CCC/N=C\CC(=O)O, C6H11NO2

Rotational constants (GHz): 4.823, 0.581, 0.552

20
CCC/N=C\CC(=O)O
H -0.999 1.437 2.443
C 0.580 1.026 0.216
H -0.394 -3.774 -3.230
H 0.855 -0.961 -1.715
N 0.450 -0.223 0.959
C 0.194 -1.286 0.313
C -0.209 -2.793 -1.654
C -0.777 2.342 1.881
H 0.108 -2.213 0.870
H -0.775 3.182 2.574
H 1.523 1.006 -0.338
H -0.225 1.135 -0.520
O -0.342 -3.764 -0.959
C 0.559 2.209 1.168
H -1.584 2.502 1.165
H 1.360 2.079 1.896
H 0.777 3.119 0.604
C 0.004 -1.383 -1.177
H -0.861 -0.794 -1.497
O -0.244 -2.848 -3.000